Conformers (computed, isolated molecules, atoms numbered as in the SMILES, hydrogens last, machine-learned potential, ±0.004 eV):

CC[C@@](O)(C#N)CB(O)O:

{"conformer": "1", "shape": "C1-C2-C3-O4 179°; C2-C3-O4-H16 56°; C2-C3-C7-B8 60°; C3-C7-B8-O9 -142°; C7-B8-O9-H19 -177°; hydrogen bond O10-H···O4 2.00 Å", "relative_energy_ev": 0.000}
{"conformer": "2", "shape": "C1-C2-C3-O4 -58°; C2-C3-O4-H16 -175°; C2-C3-C7-B8 178°; C3-C7-B8-O9 -25°; C7-B8-O9-H19 179°; hydrogen bond O4-H···O9 1.97 Å", "relative_energy_ev": 0.014}
{"conformer": "3", "shape": "C1-C2-C3-O4 -59°; C2-C3-O4-H16 -176°; C2-C3-C7-B8 180°; C3-C7-B8-O9 -25°; C7-B8-O9-H19 177°; hydrogen bond O4-H···O9 2.00 Å", "relative_energy_ev": 0.118}

C/C=C/[C@@H]1C[C@@H]1c1cccs1:

{"conformer": "1", "shape": "C2-C3-C4-C5 -146°; C5-C6-C7-C8 -150°", "relative_energy_ev": 0.000}
{"conformer": "2", "shape": "C2-C3-C4-C5 -150°; C5-C6-C7-C8 -132°", "relative_energy_ev": 0.003}
{"conformer": "3", "shape": "C2-C3-C4-C5 -19°; C5-C6-C7-C8 21°", "relative_energy_ev": 0.022}

C/C=C/[C@@H]1C[C@H]1c1cccs1:

{"conformer": "1", "shape": "C2-C3-C4-C5 -147°; C5-C6-C7-C8 -25°", "relative_energy_ev": 0.000}
{"conformer": "2", "shape": "C2-C3-C4-C5 -18°; C5-C6-C7-C8 -6°", "relative_energy_ev": 0.039}
{"conformer": "3", "shape": "C2-C3-C4-C5 96°; C5-C6-C7-C8 -22°", "relative_energy_ev": 0.049}
{"conformer": "4", "shape": "C2-C3-C4-C5 97°; C5-C6-C7-C8 31°", "relative_energy_ev": 0.065}
{"conformer": "5", "shape": "C2-C3-C4-C5 29°; C5-C6-C7-C8 127°", "relative_energy_ev": 0.089}

C/C=C\[C@@H]1C[C@@H]1c1cccs1:

{"conformer": "1", "shape": "C2-C3-C4-C5 -145°; C5-C6-C7-C8 27°", "relative_energy_ev": 0.000}
{"conformer": "2", "shape": "C2-C3-C4-C5 -60°; C5-C6-C7-C8 19°", "relative_energy_ev": 0.063}
{"conformer": "3", "shape": "C2-C3-C4-C5 -73°; C5-C6-C7-C8 20°", "relative_energy_ev": 0.064}

COC(=O)CC(=O)N(C)CC(=O)O:

{"conformer": "1", "shape": "C1-O2-C3-O4 -5°; O2-C3-C5-C6 -68°; C3-C5-C6-O7 110°; C5-C6-N8-C9 175°; C6-N8-C10-C11 90°", "relative_energy_ev": 0.000}
{"conformer": "2", "shape": "C1-O2-C3-O4 0°; O2-C3-C5-C6 -136°; C3-C5-C6-O7 100°; C5-C6-N8-C9 -9°; C6-N8-C10-C11 88°", "relative_energy_ev": 0.030}
{"conformer": "3", "shape": "C1-O2-C3-O4 1°; O2-C3-C5-C6 77°; C3-C5-C6-O7 -114°; C5-C6-N8-C9 13°; C6-N8-C10-C11 -81°; hydrogen bond O13-H···O7 1.77 Å", "relative_energy_ev": 0.033}
{"conformer": "4", "shape": "C1-O2-C3-O4 -2°; O2-C3-C5-C6 -88°; C3-C5-C6-O7 104°; C5-C6-N8-C9 -172°; C6-N8-C10-C11 -79°", "relative_energy_ev": 0.040}
{"conformer": "5", "shape": "C1-O2-C3-O4 5°; O2-C3-C5-C6 81°; C3-C5-C6-O7 4°; C5-C6-N8-C9 -16°; C6-N8-C10-C11 79°", "relative_energy_ev": 0.049}

Cn1cc(C(=O)[C@@]23CC[C@@H](C(F)(F)F)[C@@H]2C[C@@H]3CCO)cn1:

{"conformer": "1", "shape": "C3-C4-C5-O6 1°; C4-C5-C7-C8 57°; C9-C10-C11-F12 179°; C16-C17-C18-C19 68°; C17-C18-C19-O20 63°", "relative_energy_ev": 0.000}
{"conformer": "2", "shape": "C3-C4-C5-O6 -179°; C4-C5-C7-C8 57°; C9-C10-C11-F12 59°; C16-C17-C18-C19 68°; C17-C18-C19-O20 64°", "relative_energy_ev": 0.034}
{"conformer": "3", "shape": "C3-C4-C5-O6 -177°; C4-C5-C7-C8 58°; C9-C10-C11-F12 59°; C16-C17-C18-C19 67°; C17-C18-C19-O20 65°", "relative_energy_ev": 0.035}
{"conformer": "4", "shape": "C3-C4-C5-O6 -1°; C4-C5-C7-C8 -169°; C9-C10-C11-F12 -179°; C16-C17-C18-C19 68°; C17-C18-C19-O20 62°", "relative_energy_ev": 0.066}
{"conformer": "5", "shape": "C3-C4-C5-O6 -3°; C4-C5-C7-C8 65°; C9-C10-C11-F12 60°; C16-C17-C18-C19 65°; C17-C18-C19-O20 -178°", "relative_energy_ev": 0.076}